Bond lengths and angles (computed, gas phase, atoms numbered as in the SMILES, hydrogens last)

CC(=O)OB(O)[C@H]1CCC[C@@H]2CCN(C(N)=O)CO[C@H]21:

bond: length (Å)
- C1-C2: 1.495
- C2=O3: 1.210
- C2-O4: 1.345
- O4-B5: 1.413
- B5-O6: 1.346
- B5-C7: 1.578
- C7-C8: 1.537
- C8-C9: 1.524
- C9-C10: 1.522
- C10-C11: 1.529
- C11-C12: 1.529
- C12-C13: 1.528
- C13-N14: 1.453
- N14-C15: 1.369
- C15-N16: 1.384
- C15=O17: 1.221
- N14-C18: 1.447
- C18-O19: 1.403
- O19-C20: 1.434
- C20-C7: 1.532
- C20-C11: 1.529

angle: value (degrees)
- C1-C2-O3: 124.3
- C1-C2-O4: 111.8
- O3-C2-O4: 124.0
- C2-O4-B5: 124.0
- O4-B5-O6: 121.4
- O4-B5-C7: 115.4
- O6-B5-C7: 123.2
- B5-C7-C8: 114.4
- B5-C7-C20: 109.9
- C8-C7-C20: 111.3
- C7-C8-C9: 112.4
- C8-C9-C10: 110.1
- C9-C10-C11: 112.1
- C10-C11-C12: 109.7

CC(=O)OB(O)[C@H]1CCC[C@@H]2CCN(C(N)=O)CO[C@@H]21:

bond: length (Å)
- C1-C2: 1.495
- C2=O3: 1.209
- C2-O4: 1.347
- O4-B5: 1.412
- B5-O6: 1.345
- B5-C7: 1.571
- C7-C8: 1.535
- C8-C9: 1.526
- C9-C10: 1.526
- C10-C11: 1.539
- C11-C12: 1.533
- C12-C13: 1.521
- C13-N14: 1.452
- N14-C15: 1.384
- C15-N16: 1.380
- C15=O17: 1.218
- N14-C18: 1.431
- C18-O19: 1.413
- O19-C20: 1.441
- C20-C7: 1.530
- C20-C11: 1.536

angle: value (degrees)
- C1-C2-O3: 124.4
- C1-C2-O4: 111.8
- O3-C2-O4: 123.8
- C2-O4-B5: 123.9
- O4-B5-O6: 122.1
- O4-B5-C7: 115.5
- O6-B5-C7: 122.4
- B5-C7-C8: 113.7
- B5-C7-C20: 107.8
- C8-C7-C20: 109.3
- C7-C8-C9: 111.3
- C8-C9-C10: 111.0
- C9-C10-C11: 112.5
- C10-C11-C12: 110.5